Calculated bond dissociation enthalpy by substituent (isolated molecules, 298.15 K, machine-learned potential, ±0.02 eV):

substituent      molecule                       product                                 bond dissociation enthalpy (eV)
methyl           CCC(=O)OCc1ccccc1              CCC(=O)O[CH]c1ccccc1 + [H]              3.736
H                CC(=O)OCc1ccccc1               CC(=O)O[CH]c1ccccc1 + [H]               3.739
cyclopropyl      O=C(CC1CC1)OCc1ccccc1          O=C(CC1CC1)O[CH]c1ccccc1 + [H]          3.740
vinyl            C=CCC(=O)OCc1ccccc1            C=CCC(=O)O[CH]c1ccccc1 + [H]            3.748
diazomethyl      [N-]=[N+]=CCC(=O)OCc1ccccc1    [N-]=[N+]=CCC(=O)O[CH]c1ccccc1 + [H]    3.756
bromo            O=C(CBr)OCc1ccccc1             O=C(CBr)O[CH]c1ccccc1 + [H]             3.758
hydroxymethyl    O=C(CCO)OCc1ccccc1             O=C(CCO)O[CH]c1ccccc1 + [H]             3.758
ethynyl          C#CCC(=O)OCc1ccccc1            C#CCC(=O)O[CH]c1ccccc1 + [H]            3.759
isopropyl        CC(C)CC(=O)OCc1ccccc1          CC(C)CC(=O)O[CH]c1ccccc1 + [H]          3.765
ethyl            CCCC(=O)OCc1ccccc1             CCCC(=O)O[CH]c1ccccc1 + [H]             3.766
tert-butyl       CC(C)(C)CC(=O)OCc1ccccc1       CC(C)(C)CC(=O)O[CH]c1ccccc1 + [H]       3.767
2-thienyl        O=C(Cc1cccs1)OCc1ccccc1        O=C(Cc1cccs1)O[CH]c1ccccc1 + [H]        3.768
formyl           O=CCC(=O)OCc1ccccc1            O=CCC(=O)O[CH]c1ccccc1 + [H]            3.769
mercapto         O=C(CS)OCc1ccccc1              O=C(CS)O[CH]c1ccccc1 + [H]              3.769
fluoro           O=C(CF)OCc1ccccc1              O=C(CF)O[CH]c1ccccc1 + [H]              3.770
acetoxy          CC(=O)OCC(=O)OCc1ccccc1        CC(=O)OCC(=O)O[CH]c1ccccc1 + [H]        3.771
dimethylamino    CN(C)CC(=O)OCc1ccccc1          CN(C)CC(=O)O[CH]c1ccccc1 + [H]          3.775
methoxy          COCC(=O)OCc1ccccc1             COCC(=O)O[CH]c1ccccc1 + [H]             3.776
methylthio       CSCC(=O)OCc1ccccc1             CSCC(=O)O[CH]c1ccccc1 + [H]             3.776
chloro           O=C(CCl)OCc1ccccc1             O=C(CCl)O[CH]c1ccccc1 + [H]             3.778
trifluoromethyl  O=C(CC(F)(F)F)OCc1ccccc1       O=C(CC(F)(F)F)O[CH]c1ccccc1 + [H]       3.782
benzyl           O=C(CCc1ccccc1)OCc1ccccc1      O=C(CCc1ccccc1)O[CH]c1ccccc1 + [H]      3.793
methoxycarbonyl  COC(=O)CC(=O)OCc1ccccc1        COC(=O)CC(=O)O[CH]c1ccccc1 + [H]        3.799
carboxy          O=C(O)CC(=O)OCc1ccccc1         O=C(O)CC(=O)O[CH]c1ccccc1 + [H]         3.802
amino            NCC(=O)OCc1ccccc1              NCC(=O)O[CH]c1ccccc1 + [H]              3.802
phenyl           O=C(Cc1ccccc1)OCc1ccccc1       O=C(Cc1ccccc1)O[CH]c1ccccc1 + [H]       3.803
methylsulfonyl   CS(=O)(=O)CC(=O)OCc1ccccc1     CS(=O)(=O)CC(=O)O[CH]c1ccccc1 + [H]     3.803
aminomethyl      NCCC(=O)OCc1ccccc1             NCCC(=O)O[CH]c1ccccc1 + [H]             3.808
acetamido        CC(=O)NCC(=O)OCc1ccccc1        CC(=O)NCC(=O)O[CH]c1ccccc1 + [H]        3.809
acetyl           CC(=O)CC(=O)OCc1ccccc1         CC(=O)CC(=O)O[CH]c1ccccc1 + [H]         3.818
sulfooxy         O=C(COS(=O)(=O)O)OCc1ccccc1    O=C(COS(=O)(=O)O)O[CH]c1ccccc1 + [H]    3.819
nitroamino       O=C(CN[N+](=O)[O-])OCc1ccccc1  O=C(CN[N+](=O)[O-])O[CH]c1ccccc1 + [H]  3.823
hydroxy          O=C(CO)OCc1ccccc1              O=C(CO)O[CH]c1ccccc1 + [H]              3.887
carbamoyl        NC(=O)CC(=O)OCc1ccccc1         NC(=O)CC(=O)O[CH]c1ccccc1 + [H]         3.910
cyano            N#CCC(=O)OCc1ccccc1            N#CCC(=O)O[CH]c1ccccc1 + [H]            4.061
nitro            O=C(C[N+](=O)[O-])OCc1ccccc1   O=C(C[N+](=O)[O-])O[CH]c1ccccc1 + [H]   4.078

substituent     molecule                    product                              bond dissociation enthalpy (eV)
methylsulfonyl  CC(CCS(C)(=O)=O)OP(=O)(O)O  CC([CH]CS(C)(=O)=O)OP(=O)(O)O + [H]  4.211
hydroxymethyl   CC(CCCO)OP(=O)(O)O          CC([CH]CCO)OP(=O)(O)O + [H]          4.240
cyclopropyl     CC(CCC1CC1)OP(=O)(O)O       CC([CH]CC1CC1)OP(=O)(O)O + [H]       4.302
benzyl          CC(CCCc1ccccc1)OP(=O)(O)O   CC([CH]CCc1ccccc1)OP(=O)(O)O + [H]   4.311
H               CCC(C)OP(=O)(O)O            C[CH]C(C)OP(=O)(O)O + [H]            4.333
fluoro          CC(CCF)OP(=O)(O)O           CC([CH]CF)OP(=O)(O)O + [H]           4.363
hydroxy         CC(CCO)OP(=O)(O)O           CC([CH]CO)OP(=O)(O)O + [H]           4.370
cyano           CC(CCC#N)OP(=O)(O)O         CC([CH]CC#N)OP(=O)(O)O + [H]         4.377

substituent      molecule                     product                              bond dissociation enthalpy (eV)
dimethylamino    CN(C)c1nccc(C2CC2)n1         CN(C)c1nc[c]c(C2CC2)n1 + [H]         4.939
H                c1cc(C2CC2)ncn1              [c]1cncnc1C1CC1 + [H]                4.941
isopropyl        CC(C)c1nccc(C2CC2)n1         CC(C)c1nc[c]c(C2CC2)n1 + [H]         4.956
acetyl           CC(=O)c1nccc(C2CC2)n1        CC(=O)c1nc[c]c(C2CC2)n1 + [H]        4.958
tert-butyl       CC(C)(C)c1nccc(C2CC2)n1      CC(C)(C)c1nc[c]c(C2CC2)n1 + [H]      4.959
ethyl            CCc1nccc(C2CC2)n1            CCc1nc[c]c(C2CC2)n1 + [H]            4.959
methoxycarbonyl  COC(=O)c1nccc(C2CC2)n1       COC(=O)c1nc[c]c(C2CC2)n1 + [H]       4.960
benzyl           c1ccc(Cc2nccc(C3CC3)n2)cc1   [c]1cnc(Cc2ccccc2)nc1C1CC1 + [H]     4.960
formyl           O=Cc1nccc(C2CC2)n1           O=Cc1nc[c]c(C2CC2)n1 + [H]           4.961
methyl           Cc1nccc(C2CC2)n1             Cc1nc[c]c(C2CC2)n1 + [H]             4.961
aminomethyl      NCc1nccc(C2CC2)n1            NCc1nc[c]c(C2CC2)n1 + [H]            4.964
vinyl            C=Cc1nccc(C2CC2)n1           C=Cc1nc[c]c(C2CC2)n1 + [H]           4.965
ethynyl          C#Cc1nccc(C2CC2)n1           C#Cc1nc[c]c(C2CC2)n1 + [H]           4.965
carbamoyl        NC(=O)c1nccc(C2CC2)n1        NC(=O)c1nc[c]c(C2CC2)n1 + [H]        4.967
cyclopropyl      c1cc(C2CC2)nc(C2CC2)n1       [c]1cnc(C2CC2)nc1C1CC1 + [H]         4.969
phenyl           c1ccc(-c2nccc(C3CC3)n2)cc1   [c]1cnc(-c2ccccc2)nc1C1CC1 + [H]     4.970
methylsulfonyl   CS(=O)(=O)c1nccc(C2CC2)n1    CS(=O)(=O)c1nc[c]c(C2CC2)n1 + [H]    4.976
trifluoromethyl  FC(F)(F)c1nccc(C2CC2)n1      FC(F)(F)c1nc[c]c(C2CC2)n1 + [H]      4.978
cyano            N#Cc1nccc(C2CC2)n1           N#Cc1nc[c]c(C2CC2)n1 + [H]           4.979
hydroxymethyl    OCc1nccc(C2CC2)n1            OCc1nc[c]c(C2CC2)n1 + [H]            4.980
carboxy          O=C(O)c1nccc(C2CC2)n1        O=C(O)c1nc[c]c(C2CC2)n1 + [H]        4.983
methylthio       CSc1nccc(C2CC2)n1            CSc1nc[c]c(C2CC2)n1 + [H]            4.983
mercapto         Sc1nccc(C2CC2)n1             Sc1nc[c]c(C2CC2)n1 + [H]             4.987
bromo            Brc1nccc(C2CC2)n1            Brc1nc[c]c(C2CC2)n1 + [H]            4.988
chloro           Clc1nccc(C2CC2)n1            Clc1nc[c]c(C2CC2)n1 + [H]            4.997
acetoxy          CC(=O)Oc1nccc(C2CC2)n1       CC(=O)Oc1nc[c]c(C2CC2)n1 + [H]       5.001
nitro            O=[N+]([O-])c1nccc(C2CC2)n1  O=[N+]([O-])c1nc[c]c(C2CC2)n1 + [H]  5.004
amino            Nc1nccc(C2CC2)n1             Nc1nc[c]c(C2CC2)n1 + [H]             5.015
methoxy          COc1nccc(C2CC2)n1            COc1nc[c]c(C2CC2)n1 + [H]            5.015
acetamido        CC(=O)Nc1nccc(C2CC2)n1       CC(=O)Nc1nc[c]c(C2CC2)n1 + [H]       5.018
hydroxy          Oc1nccc(C2CC2)n1             Oc1nc[c]c(C2CC2)n1 + [H]             5.022
fluoro           Fc1nccc(C2CC2)n1             Fc1nc[c]c(C2CC2)n1 + [H]             5.026